Electron affinities of radicals (computed, gas phase, 298.15 K, from a machine-learned potential, ±0.5 kcal/mol)

radical: anion, electron affinity (kcal/mol)
COCOS([O])(=O)=O: COCOS(=O)(=O)[O-], 113.2